## Geometry, computed (gas phase, Å, at the energy minimum)

36
C13H20N2O
H 1.776 1.267 -1.601
C 0.774 -0.550 -2.241
C 1.705 -1.474 -1.426
H 0.179 1.520 -2.316
C 1.441 -0.560 2.140
H -3.199 -0.140 2.418
C 0.175 0.233 2.246
H -0.891 3.464 2.287
C -1.071 -0.389 2.312
H 0.689 0.128 -4.295
H 1.321 -1.510 -4.112
C -2.240 0.359 2.364
C -0.945 2.383 2.288
C 0.764 0.866 -1.668
H -0.674 -2.116 -2.659
C 1.318 -1.620 0.018
H -1.119 -1.468 2.303
H 1.700 -2.464 -1.885
O 1.883 -0.655 0.769
N 0.550 -2.497 0.528
H -1.077 -1.121 -1.252
C -0.649 -1.102 -2.254
H 0.244 -3.137 -0.197
N -3.362 2.507 2.457
C 1.312 -0.512 -3.670
H -1.286 -0.476 -2.881
H 1.175 2.130 2.188
H 1.321 -1.562 2.546
H 0.327 0.894 -0.671
H -3.293 3.437 2.079
H -4.188 2.038 2.127
H 2.260 -0.051 2.643
C 0.217 1.627 2.238
H 2.722 -1.082 -1.476
H 2.330 -0.121 -3.694
C -2.191 1.754 2.348

Structure: CC(C)(C)CC(=N)OCc1ccc(N)cc1

36
C13H18N2O3
O -1.336 -1.382 5.099
C -1.785 0.013 2.824
C -2.228 -1.460 0.501
H -2.397 -2.026 -0.405
C -1.784 -1.372 2.837
H 2.816 -0.564 -3.216
C 1.409 -0.978 -0.902
H -1.608 0.555 3.739
C -2.004 -2.128 1.695
O -1.552 -3.290 4.097
C 3.164 0.022 -2.364
C -2.429 0.625 -0.870
H 0.340 2.999 -0.559
H 2.979 2.079 -0.554
C 2.547 1.133 -0.223
N -0.481 2.404 -0.600
H 3.329 0.570 0.287
O -1.239 0.535 -1.668
C -0.279 1.453 -1.418
H 3.614 0.940 -2.743
C 0.969 1.149 -2.196
H 0.688 0.595 -3.092
C 2.014 0.330 -1.407
H -3.188 0.114 -1.457
H 1.761 1.345 0.501
C -2.229 -0.065 0.451
H 0.989 -1.560 -1.723
N -1.539 -2.067 4.108
H 0.614 -0.798 -0.178
H -2.701 1.668 -0.733
H -1.988 1.743 1.568
H 1.424 2.091 -2.507
H 3.940 -0.550 -1.854
H 2.178 -1.579 -0.415
H -1.998 -3.205 1.756
C -2.008 0.664 1.617

Structure: CC(C)(C)CC(=N)OCc1ccc([N+](=O)[O-])cc1

33
C12H18N2O
O -0.405 0.897 -0.088
C 2.310 1.519 -0.143
C -1.528 -2.799 2.133
H -0.700 2.555 -1.290
N -2.377 0.292 -1.233
H -1.500 -3.851 -0.398
H -1.778 -2.342 -1.281
N 3.961 3.254 -0.381
C -1.250 -2.082 0.813
H -1.159 -3.824 2.094
H -1.037 -2.292 2.965
H 1.071 4.150 -1.854
C -1.581 0.224 -0.248
H -2.599 -2.833 2.338
H -2.924 -0.743 1.045
H 0.039 1.154 -2.085
H 0.500 -1.583 -0.383
H -2.992 -2.935 -0.155
H 0.672 -3.038 0.598
C 3.053 3.963 -1.055
C 0.259 -2.029 0.582
H -2.062 0.930 -1.957
H -1.433 -0.180 1.819
H 2.056 0.545 0.247
C -1.919 -2.846 -0.326
C 1.375 2.267 -0.849
C -1.844 -0.662 0.930
C 3.575 2.055 0.063
C 1.761 3.520 -1.309
H 0.754 -1.445 1.359
C 0.008 1.733 -1.156
H 3.373 4.936 -1.405
H 4.319 1.491 0.611

Structure: CC(C)(C)CC(=N)OCc1ccncc1